Stick-man of single atoms of C, C19, computed

Start (Å):
C 1.59 0.03 -0.04
C 0.75 1.25 -0.04
C -0.81 1.46 -0.07
C -1.64 0.09 -0.07
C -0.68 -1.32 -0.00
C 0.82 -1.40 0.06
C 0.11 -3.20 -0.04
C -0.03 -4.78 -0.00
C 0.09 -6.35 0.05
C -3.66 -2.42 -0.04
C -2.25 -2.69 0.12
C 2.25 -2.99 -0.08
C 3.68 -2.90 -0.08
C -2.64 -10.55 -0.03
C -1.86 -9.29 0.07
C -1.20 -8.19 0.01
C 1.27 -8.10 0.00
C 1.82 -9.25 0.04
C 2.57 -10.55 -0.11

Relaxed: C19
Energy released: 3102 kJ/mol, ±2%